Computed tautomeric equilibria (isolated molecules, 298.15 K, machine-learned potential, ±1.5 kJ/mol)

tautomer A       tautomer B       ΔH (A to B) (kJ/mol)  ΔG (A to B) (kJ/mol)
C=C(O)OCCS(C)=O  CC(=O)OCCS(C)=O  -105.3                -112.0
OCN=C(O)OCF      O=C(NCO)OCF      -81.4                 -84.0
NCC=C(O)O        NCCC(=O)O        -86.8                 -89.1
CC(O)=NCOCO      CC(=O)NCOCO      -64.0                 -64.2
C=C(O)NCOCO      CC(=O)NCOCO      -113.3                -110.2